## Calculated conformers (isolated molecules, atoms numbered as in the SMILES, hydrogens last, ±0.1 kcal/mol)

### COC/C(C)=C\c1ccc(OC)cc1

| conformer | shape | relative energy (kcal/mol) |
| --- | --- | --- |
| 1 | C1-O2-C3-C4 -178°; O2-C3-C4-C5 81°; C4-C6-C7-C8 39°; C9-C10-O11-C12 -1° | 0.00 |
| 2 | C1-O2-C3-C4 -179°; O2-C3-C4-C5 80°; C4-C6-C7-C8 40°; C9-C10-O11-C12 179° | 0.06 |
| 3 | C1-O2-C3-C4 70°; O2-C3-C4-C5 46°; C4-C6-C7-C8 -44°; C9-C10-O11-C12 2° | 0.43 |
| 4 | C1-O2-C3-C4 -71°; O2-C3-C4-C5 -51°; C4-C6-C7-C8 -54°; C9-C10-O11-C12 -180° | 1.28 |
| 5 | C1-O2-C3-C4 179°; O2-C3-C4-C5 -54°; C4-C6-C7-C8 89°; C9-C10-O11-C12 179° | 2.12 |

### COC/C=C(/C)C(C)C

| conformer | shape | relative energy (kcal/mol) |
| --- | --- | --- |
| 1 | C1-O2-C3-C4 72°; O2-C3-C4-C5 -114°; C4-C5-C7-C8 129° | 0.00 |
| 2 | C1-O2-C3-C4 -70°; O2-C3-C4-C5 122°; C4-C5-C7-C8 131° | 0.12 |
| 3 | C1-O2-C3-C4 179°; O2-C3-C4-C5 72°; C4-C5-C7-C8 135° | 0.17 |
| 4 | C1-O2-C3-C4 178°; O2-C3-C4-C5 137°; C4-C5-C7-C8 133° | 0.60 |
| 5 | C1-O2-C3-C4 178°; O2-C3-C4-C5 118°; C4-C5-C7-C8 117° | 0.61 |

### COC/C=C(\C)C(C)C

| conformer | shape | relative energy (kcal/mol) |
| --- | --- | --- |
| 1 | C1-O2-C3-C4 -72°; O2-C3-C4-C5 117°; C4-C5-C7-C8 114° | 0.00 |
| 2 | C1-O2-C3-C4 -73°; O2-C3-C4-C5 114°; C4-C5-C7-C8 103° | 0.43 |
| 3 | C1-O2-C3-C4 179°; O2-C3-C4-C5 134°; C4-C5-C7-C8 125° | 0.51 |
| 4 | C1-O2-C3-C4 178°; O2-C3-C4-C5 140°; C4-C5-C7-C8 8° | 0.54 |
| 5 | C1-O2-C3-C4 178°; O2-C3-C4-C5 132°; C4-C5-C7-C8 -10° | 0.87 |